Geometry and vibrations of C=C[C@@H](CN)O/C=C/COC, C8H15NO2, computed (isolated molecules, Å, at the energy minimum):

Harmonic vibrations (cm^-1): 33, 44, 74, 92, 112, 130, 157, 206, 226, 250, 274, 319, 353, 357, 388, 474, 492, 549, 649, 694, 808, 819, 882, 933, 942, 949, 969, 980, 1016, 1022, 1087, 1112, 1117, 1161, 1172, 1185, 1205, 1222, 1236, 1291, 1307, 1317, 1324, 1357, 1374, 1397, 1402, 1404, 1464, 1476, 1487, 1495, 1499, 1519, 1668, 1693, 1703, 2988, 2995, 3019, 3053, 3061, 3092, 3106, 3139, 3142, 3160, 3181, 3207, 3237, 3505, 3591
Zero-point energy: 142.0 kcal/mol
Entropy at 298.15 K (vibrations below 60 cm^-1 counted as 60): 476.7 J/(mol K)
Rotational constants (GHz): 1.875, 0.524, 0.450

26
C=C[C@@H](CN)O/C=C/COC C8H15NO2
C 0.384 0.315 2.810
N 1.788 1.542 -3.069
H -1.231 -2.984 -1.316
O -0.476 -0.624 3.434
H 0.753 -0.783 0.930
H 1.569 2.321 -2.462
C -1.832 -0.407 3.116
H 0.080 1.335 3.075
H -0.305 2.109 0.940
C 0.450 0.059 -1.540
H -1.618 -0.619 -1.800
C -0.428 -2.264 -1.263
C 0.430 0.170 1.322
H 1.364 0.129 3.247
H 2.675 1.169 -2.759
H 1.367 -0.336 -1.090
H -2.411 -1.123 3.690
H -0.174 0.940 -3.381
H 0.550 -2.633 -0.983
H -2.026 -0.552 2.051
H -2.141 0.607 3.391
O 0.042 1.228 -0.827
C -0.631 -0.976 -1.529
C 0.748 0.536 -2.959
H 1.023 -0.332 -3.557
C 0.048 1.172 0.527